Calculated conformers (gas phase, atoms numbered as in the SMILES, hydrogens last, ±0.4 kJ/mol):

C#CCC/C(C#CC)=N\C

conformer: shape | ΔE (kJ/mol)
1: C2-C3-C4-C5 -65°; C3-C4-C5-C6 -67° | 0.0
2: C2-C3-C4-C5 -178°; C3-C4-C5-C6 77° | 0.6
3: C2-C3-C4-C5 178°; C3-C4-C5-C6 -76° | 0.6
4: C2-C3-C4-C5 60°; C3-C4-C5-C6 -105° | 5.8
5: C2-C3-C4-C5 66°; C3-C4-C5-C6 -91° | 7.7

C#CCC/C(CCl)=N/C

1: C2-C3-C4-C5 179°; C3-C4-C5-C6 174°; C4-C5-C6-Cl7 -89° | 0.0
2: C2-C3-C4-C5 -61°; C3-C4-C5-C6 99°; C4-C5-C6-Cl7 83° | 2.0
3: C2-C3-C4-C5 -54°; C3-C4-C5-C6 -45°; C4-C5-C6-Cl7 -58° | 4.0
4: C2-C3-C4-C5 177°; C3-C4-C5-C6 -81°; C4-C5-C6-Cl7 -87° | 6.5

19
C#CCC/C(CCl)=N/C conformer 1, 0.0 kJ/mol
C -4.2013 0.2146 -0.6396
C -3.0046 0.2313 -0.7850
C -1.5502 0.2379 -0.9256
C -0.8642 -0.1253 0.3856
C 0.6356 -0.1492 0.2916
C 1.3501 -0.3708 1.6030
Cl 1.6573 1.2058 2.3962
N 1.2081 0.0197 -0.8300
C 2.6631 0.0273 -0.8919
H -5.2561 0.2021 -0.5234
H -1.2486 -0.4616 -1.7036
H -1.2122 1.2204 -1.2534
H -1.2112 -1.1037 0.7297
H -1.1479 0.5838 1.1679
H 2.3119 -0.8553 1.4761
H 0.7367 -0.9473 2.2888
H 3.1248 0.5665 -0.0630
H 3.0432 -0.9959 -0.9017
H 2.9656 0.4996 -1.8219

19
C#CCC/C(CCl)=N/C conformer 2, 2.0 kJ/mol
C -1.1348 1.7131 2.3312
C -1.1482 1.7298 1.1256
C -1.1612 1.7191 -0.3368
C -1.1502 0.3012 -0.9243
C 0.0957 -0.4477 -0.5243
C -0.0382 -1.3989 0.6368
Cl -0.7060 -2.9563 0.0489
N 1.1652 -0.2141 -1.1706
C 2.3906 -0.9180 -0.8254
H -1.1234 1.7172 3.3929
H -2.0443 2.2528 -0.6884
H -0.2851 2.2529 -0.7057
H -1.1715 0.3784 -2.0091
H -2.0361 -0.2442 -0.5977
H -0.7395 -1.0106 1.3679
H 0.9085 -1.6171 1.1164
H 2.9101 -0.3867 -0.0265
H 2.2278 -1.9515 -0.5150
H 3.0403 -0.9195 -1.6959

19
C#CCC/C(CCl)=N/C conformer 3, 4.0 kJ/mol
C 2.7547 0.7765 -1.0500
C 2.1073 1.0130 -0.0608
C 1.2781 1.2655 1.1166
C 0.3637 0.0810 1.4533
C -0.5023 -0.3709 0.3055
C -1.1979 0.7080 -0.4857
Cl -2.2513 1.6971 0.5742
N -0.5727 -1.6191 0.0712
C -1.4193 -2.1423 -0.9876
H 3.3395 0.5729 -1.9120
H 1.9198 1.4721 1.9728
H 0.6840 2.1659 0.9510
H -0.2792 0.3744 2.2851
H 0.9516 -0.7790 1.7646
H -1.8251 0.3152 -1.2747
H -0.4655 1.3849 -0.9189
H -2.3455 -1.5857 -1.1412
H -0.8630 -2.1616 -1.9256
H -1.6767 -3.1678 -0.7379

19
C#CCC/C(CCl)=N/C conformer 4, 6.5 kJ/mol
C -3.3196 1.3802 -2.2426
C -2.2342 0.9925 -1.8907
C -0.9361 0.5200 -1.4169
C -0.8841 0.4448 0.1157
C 0.4288 -0.1107 0.5905
C 0.5620 -1.6135 0.5574
Cl -0.0819 -2.3025 2.0806
N 1.3360 0.6935 0.9751
C 2.6040 0.1599 1.4547
H -4.2733 1.7221 -2.5587
H -0.1518 1.1918 -1.7672
H -0.7364 -0.4603 -1.8549
H -1.0110 1.4411 0.5312
H -1.7006 -0.1853 0.4730
H -0.0293 -2.0420 -0.2465
H 1.5909 -1.9431 0.4685
H 3.2383 -0.1272 0.6141
H 3.1190 0.9415 2.0051
H 2.4794 -0.7027 2.1118

C#CCC/C(CCl)=N\C

1: C2-C3-C4-C5 -57°; C3-C4-C5-C6 -48°; C4-C5-C6-Cl7 -54° | 0.0
2: C2-C3-C4-C5 -60°; C3-C4-C5-C6 103°; C4-C5-C6-Cl7 65° | 0.6
3: C2-C3-C4-C5 179°; C3-C4-C5-C6 -96°; C4-C5-C6-Cl7 -65° | 2.7
4: C2-C3-C4-C5 174°; C3-C4-C5-C6 101°; C4-C5-C6-Cl7 -56° | 4.0
5: C2-C3-C4-C5 -63°; C3-C4-C5-C6 -94°; C4-C5-C6-Cl7 55° | 6.3

19
C#CCC/C(CCl)=N\C conformer 1, 0.0 kJ/mol
C 1.1944 0.9272 -2.5006
C 0.2449 1.1286 -1.7858
C -0.8820 1.3243 -0.8759
C -0.5932 0.7542 0.5198
C -0.2403 -0.7122 0.4904
C -1.1258 -1.6234 -0.3135
Cl -2.8452 -1.4598 0.1700
N 0.7461 -1.2744 1.0640
C 1.6929 -0.4605 1.8147
H 2.0235 0.7592 -3.1418
H -1.0982 2.3889 -0.7900
H -1.7739 0.8567 -1.2945
H -1.4859 0.8814 1.1351
H 0.2112 1.3213 0.9804
H -1.0805 -1.3888 -1.3743
H -0.8299 -2.6510 -0.1425
H 2.4721 -1.1086 2.2033
H 1.2110 0.0385 2.6574
H 2.1586 0.2985 1.1838

19
C#CCC/C(CCl)=N\C conformer 2, 0.6 kJ/mol
C 0.2374 -0.1510 3.0648
C 0.4549 -0.6813 2.0045
C 0.7185 -1.2975 0.7049
C 1.0080 -0.2613 -0.3920
C -0.1459 0.6968 -0.5890
C 0.0099 2.0686 -0.0005
Cl 1.3396 2.9466 -0.8248
N -1.2519 0.4590 -1.1715
C -1.5099 -0.8440 -1.7522
H 0.0441 0.3043 4.0043
H 1.5720 -1.9697 0.7966
H -0.1409 -1.9072 0.4245
H 1.2278 -0.7846 -1.3220
H 1.8976 0.3072 -0.1264
H -0.9002 2.6377 -0.1464
H 0.2801 2.0191 1.0511
H -1.9642 -0.6966 -2.7297
H -2.2432 -1.3603 -1.1316
H -0.6337 -1.4858 -1.8645

19
C#CCC/C(CCl)=N\C conformer 3, 2.7 kJ/mol
C 1.8447 -3.1030 1.1487
C 1.5202 -1.9659 0.9169
C 1.0891 -0.6012 0.6274
C -0.3856 -0.5461 0.1988
C -0.8075 0.8787 -0.0683
C -1.4989 1.5961 1.0556
Cl -3.0792 0.8329 1.4148
N -0.5950 1.5647 -1.1190
C 0.1016 0.9815 -2.2488
H 2.1402 -4.1014 1.3547
H 1.2394 0.0181 1.5135
H 1.7180 -0.1813 -0.1586
H -1.0070 -0.9640 0.9888
H -0.5303 -1.1690 -0.6816
H -0.9233 1.5478 1.9779
H -1.6862 2.6251 0.7738
H 1.0345 1.5262 -2.3919
H -0.5018 1.1434 -3.1400
H 0.3269 -0.0826 -2.1627

19
C#CCC/C(CCl)=N\C conformer 4, 4.0 kJ/mol
C -0.6861 1.2612 -3.4615
C -0.2488 0.6342 -2.5295
C 0.2636 -0.0968 -1.3738
C 0.0221 0.6800 -0.0673
C 0.4141 -0.1123 1.1553
C 1.7357 0.1929 1.7994
Cl 3.0941 0.0549 0.6389
N -0.2933 -0.9960 1.7392
C -1.6294 -1.2756 1.2313
H -1.0642 1.8046 -4.2911
H -0.2181 -1.0731 -1.3253
H 1.3303 -0.2767 -1.4960
H 0.5925 1.6078 -0.1051
H -1.0337 0.9445 -0.0050
H 1.9172 -0.5036 2.6091
H 1.7593 1.2176 2.1641
H -1.6084 -1.6508 0.2075
H -2.0896 -2.0305 1.8609
H -2.2574 -0.3825 1.2490